Conformers of N#CCC(=O)C1CC1, calculated (gas phase, atoms numbered as in the SMILES, hydrogens last, ±0.1 kcal/mol)

conformer,shape,ΔE (kcal/mol)
1,C2-C3-C4-O5 -141°; C3-C4-C6-C7 145°,0.00
2,C2-C3-C4-O5 -179°; C3-C4-C6-C7 147°,0.30
3,C2-C3-C4-O5 0°; C3-C4-C6-C7 147°,0.89